Calculated positions (Å), relaxed molecules. Atoms in the order of the SMILES, hydrogens last

atom  x (Å)   y (Å)   z (Å)
C1    1.080   -1.114  -2.473
C2    0.620   0.064   -2.058
C3    -0.357  0.247   -0.940
C4    -0.688  -0.954  -0.057
C5    -1.259  -0.331  1.224
C6    -0.384  0.893   1.455
C7    0.854   0.610   2.286
O8    1.088   -0.454  2.799
C9    0.091   1.311   0.059
O10   0.731   2.302   -0.184
H11   0.765   -2.044  -2.021
H12   1.791   -1.175  -3.285
H13   0.959   0.977   -2.532
H14   -1.294  0.647   -1.351
H15   -1.375  -1.652  -0.530
H16   0.230   -1.494  0.183
H17   -2.293  -0.023  1.065
H18   -1.225  -1.017  2.067
H19   -0.882  1.749   1.916
H20   1.549   1.459   2.377

Bonds of each atom but hydrogen, with their lengths:
C1: C2 1.331, H11 1.081, H12 1.081
C2: C1 1.331, C3 1.496, H13 1.083
C3: C2 1.496, C4 1.527, C9 1.527, H14 1.099
C4: C3 1.527, C5 1.535, H15 1.088, H16 1.092
C5: C4 1.535, C6 1.522, H17 1.091, H18 1.087
C6: C5 1.522, C7 1.518, C9 1.533, H19 1.092
C7: C6 1.518, O8 1.204, H20 1.101
O8: C7 1.204
C9: C3 1.527, C6 1.533, O10 1.204
O10: C9 1.204

Double bonds: C1=C2, C7=O8, C9=O10

SMILES: C=C[C@H]1CC[C@@H](C=O)C1=O


atom  x (Å)   y (Å)   z (Å)
C1    3.096   -1.456  0.825
O2    2.318   -0.340  0.460
C3    1.071   -0.730  -0.080
C4    0.266   0.517   -0.360
N5    0.035   1.213   0.902
P6    -1.292  0.053   -1.268
C7    -2.235  -0.781  0.069
C8    -2.139  1.683   -1.236
H9    4.033   -1.083  1.229
H10   3.305   -2.091  -0.041
H11   2.589   -2.058  1.584
H12   1.220   -1.302  -1.004
H13   0.540   -1.363  0.642
H14   0.841   1.116   -1.081
H15   0.921   1.301   1.385
H16   -0.301  2.151   0.735
H17   -3.280  -0.841  -0.233
H18   -2.154  -0.235  1.008
H19   -1.872  -1.798  0.209
H20   -2.297  2.049   -0.222
H21   -1.557  2.412   -1.801
H22   -3.109  1.584   -1.722

Bonds of each atom but hydrogen, with their lengths:
C1: O2 1.409, H9 1.086, H10 1.094, H11 1.093
O2: C1 1.409, C3 1.414
C3: O2 1.414, C4 1.510, H12 1.097, H13 1.097
C4: C3 1.510, N5 1.460, P6 1.862, H14 1.100
N5: C4 1.460, H15 1.013, H16 1.010
P6: C4 1.862, C7 1.836, C8 1.837
C7: P6 1.836, H17 1.089, H18 1.089, H19 1.089
C8: P6 1.837, H20 1.090, H21 1.091, H22 1.089

SMILES: COC[C@H](N)P(C)C


atom  x (Å)   y (Å)   z (Å)
C1    1.257   -2.220  3.920
C2    0.417   -1.585  3.098
C3    0.462   -1.746  1.649
O4    1.385   -2.578  1.188
C5    -0.395  -1.076  0.820
C6    -0.317  -1.240  -0.607
O7    0.509   -1.992  -1.143
C8    -1.244  -0.416  -1.475
C9    -0.696  0.982   -1.617
C10   -1.402  2.095   -1.177
C11   -0.836  3.357   -1.322
N12   0.363   3.575   -1.863
C13   1.035   2.499   -2.283
C14   0.558   1.200   -2.184
H15   1.204   -2.075  4.989
H16   2.009   -2.889  3.530
H17   -0.337  -0.911  3.478
H18   1.290   -2.570  0.202
H19   -1.123  -0.405  1.247
H20   -2.239  -0.380  -1.032
H21   -1.303  -0.901  -2.447
H22   -2.382  1.989   -0.730
H23   -1.373  4.235   -0.985
H24   2.007   2.688   -2.721
H25   1.155   0.368   -2.535

Bonds of each atom but hydrogen, with their lengths:
C1: C2 1.336, H15 1.080, H16 1.079
C2: C1 1.336, C3 1.459, H17 1.080
C3: C2 1.459, O4 1.325, C5 1.368
O4: C3 1.325, H18 0.991
C5: C3 1.368, C6 1.439, H19 1.078
C6: C5 1.439, O7 1.239, C8 1.514
O7: C6 1.239
C8: C6 1.514, C9 1.508, H20 1.090, H21 1.088
C9: C8 1.508, C10 1.390, C14 1.393
C10: C9 1.390, C11 1.391, H22 1.082
C11: C10 1.391, N12 1.333, H23 1.083
N12: C11 1.333, C13 1.336
C13: N12 1.336, C14 1.387, H24 1.083
C14: C9 1.393, C13 1.387, H25 1.083

Double bonds: C1=C2, C3=C5, C6=O7
Aromatic bonds: C9:C10, C9:C14, C10:C11, C11:N12, N12:C13, C13:C14

SMILES: C=C/C(O)=C/C(=O)Cc1ccncc1


atom  x (Å)   y (Å)   z (Å)
C1    0.009   1.801   -4.047
C2    0.392   0.932   -2.891
O3    1.285   0.126   -2.872
O4    -0.408  1.164   -1.823
C5    -0.096  0.381   -0.672
C6    -1.263  0.481   0.290
C7    -1.200  -0.556  1.368
C8    -0.809  -0.401  2.668
C9    -0.817  -1.622  3.399
C10   -1.208  -2.685  2.636
S11   -1.579  -2.204  1.035
S12   1.447   1.100   0.074
C13   2.169   -0.470  0.574
O14   1.046   1.830   1.302
H15   0.607   1.533   -4.911
H16   -1.049  1.685   -4.264
H17   0.183   2.842   -3.782
H18   0.117   -0.643  -0.972
H19   -2.176  0.378   -0.299
H20   -1.261  1.468   0.750
H21   -0.494  0.553   3.062
H22   -0.544  -1.706  4.439
H23   -1.314  -3.715  2.931
H24   1.485   -1.005  1.229
H25   2.391   -1.038  -0.327
H26   3.088   -0.227  1.102

Bonds of each atom but hydrogen, with their lengths:
C1: C2 1.496, H15 1.084, H16 1.086, H17 1.088
C2: C1 1.496, O3 1.203, O4 1.354
O3: C2 1.203
O4: C2 1.354, C5 1.427
C5: O4 1.427, C6 1.516, S12 1.859, H18 1.088
C6: C5 1.516, C7 1.497, H19 1.091, H20 1.089
C7: C6 1.497, C8 1.366, S11 1.723
C8: C7 1.366, C9 1.423, H21 1.079
C9: C8 1.423, C10 1.366, H22 1.079
C10: C9 1.366, S11 1.712, H23 1.077
S11: C7 1.723, C10 1.712
S12: C5 1.859, C13 1.799, O14 1.484
C13: S12 1.799, H24 1.088, H25 1.088, H26 1.087
O14: S12 1.484

Double bonds: C2=O3, S12=O14
Aromatic bonds: C7:C8, C7:S11, C8:C9, C9:C10, C10:S11

SMILES: CC(=O)O[C@H](Cc1cccs1)[S@](C)=O


atom  x (Å)   y (Å)   z (Å)
C1    -2.058  2.377   1.538
C2    -1.364  2.871   0.516
C3    -0.864  2.033   -0.617
O4    -1.167  0.690   -0.418
C5    -1.240  -0.110  -1.596
C6    -0.766  -1.491  -1.287
C7    -0.381  -1.894  -0.079
C8    0.173   -3.250  0.207
C9    1.522   -3.163  0.873
O10   2.051   -2.156  1.266
O11   2.088   -4.379  1.000
S12   0.940   2.244   -0.798
C13   1.604   1.477   0.644
O14   1.349   1.479   -1.945
O15   1.209   3.653   -0.753
H16   -2.302  1.327   1.591
H17   -2.402  3.025   2.330
H18   -1.114  3.921   0.454
H19   -1.239  2.414   -1.575
H20   -0.609  0.311   -2.379
H21   -2.275  -0.122  -1.950
H22   -0.717  -2.168  -2.134
H23   -0.433  -1.204  0.752
H24   -0.472  -3.816  0.884
H25   0.274   -3.851  -0.698
H26   2.937   -4.240  1.440
H27   1.404   0.410   0.619
H28   1.177   1.950   1.523
H29   2.674   1.665   0.593

Bonds of each atom but hydrogen, with their lengths:
C1: C2 1.330, H16 1.079, H17 1.080
C2: C1 1.330, C3 1.495, H18 1.081
C3: C2 1.495, O4 1.391, S12 1.825, H19 1.097
O4: C3 1.391, C5 1.426
C5: O4 1.426, C6 1.492, H20 1.090, H21 1.094
C6: C5 1.492, C7 1.330, H22 1.085
C7: C6 1.330, C8 1.492, H23 1.081
C8: C7 1.492, C9 1.507, H24 1.093, H25 1.091
C9: C8 1.507, O10 1.203, O11 1.347
O10: C9 1.203
O11: C9 1.347, H26 0.966
S12: C3 1.825, C13 1.763, O14 1.438, O15 1.435
C13: S12 1.763, H27 1.086, H28 1.086, H29 1.088
O14: S12 1.438
O15: S12 1.435

Double bonds: C1=C2, C6=C7, C9=O10, S12=O14, S12=O15

SMILES: C=C[C@H](OC/C=C/CC(=O)O)S(C)(=O)=O


atom  x (Å)   y (Å)   z (Å)
C1    -1.154  0.938   -0.752
C2    -0.731  0.053   0.166
C3    0.209   -1.049  -0.122
C4    1.376   -0.974  -0.776
C5    1.990   0.238   -1.402
C6    2.000   0.126   -2.924
O7    0.697   0.009   -3.470
C8    -1.214  0.096   1.539
C9    -0.856  -0.597  2.658
C10   -1.675  -0.102  3.721
C11   -2.465  0.850   3.170
O12   -2.201  0.986   1.843
H13   -1.850  1.717   -0.479
H14   -0.819  0.883   -1.776
H15   -0.071  -2.012  0.292
H16   1.942   -1.895  -0.881
H17   3.027   0.329   -1.068
H18   1.458   1.139   -1.104
H19   2.428   1.025   -3.362
H20   2.618   -0.724  -3.229
H21   0.287   -0.766  -3.077
H22   -0.094  -1.352  2.716
H23   -1.674  -0.411  4.750
H24   -3.230  1.492   3.562

Bonds of each atom but hydrogen, with their lengths:
C1: C2 1.343, H13 1.080, H14 1.079
C2: C1 1.343, C3 1.477, C8 1.456
C3: C2 1.477, C4 1.340, H15 1.085
C4: C3 1.340, C5 1.496, H16 1.086
C5: C4 1.496, C6 1.526, H17 1.093, H18 1.088
C6: C5 1.526, O7 1.418, H19 1.088, H20 1.094
O7: C6 1.418, H21 0.961
C8: C2 1.456, C9 1.364, O12 1.363
C9: C8 1.364, C10 1.430, H22 1.074
C10: C9 1.430, C11 1.354, H23 1.074
C11: C10 1.354, O12 1.360, H24 1.073
O12: C8 1.363, C11 1.360

Double bonds: C1=C2, C3=C4
Aromatic bonds: C8:C9, C8:O12, C9:C10, C10:C11, C11:O12

SMILES: C=C(/C=C\CCO)c1ccco1